## Reaction enthalpies from bond strengths (calculated, isolated molecules, 298.15 K, bond dissociation enthalpies in kcal/mol, ±0.5 kcal/mol)

C=CCCC(=N)[N+](=O)[O-] + [H][H] -> O=[NH+][O-] + C=CCCC=N: ΔH -2.3 kcal/mol
  broken: N-C in C=CCCC(=N)[N+](=O)[O-] 59.4, H-H in [H][H] 104.1
  formed: N-H in O=[NH+][O-] 70.4, C-H in C=CCCC=N 95.4